Calculated conformers (isolated molecules, atoms numbered as in the SMILES, hydrogens last, ±0.4 kJ/mol)

**C=C(C)CSSCC1CCC1**

| conformer | shape | ΔE (kJ/mol) |
| --- | --- | --- |
| 1 | C1-C2-C4-S5 110°; C2-C4-S5-S6 -66°; C4-S5-S6-C7 92°; S5-S6-C7-C8 -177°; S6-C7-C8-C9 173° | 0.00 |
| 2 | C1-C2-C4-S5 109°; C2-C4-S5-S6 -70°; C4-S5-S6-C7 93°; S5-S6-C7-C8 76°; S6-C7-C8-C9 -76° | 0.53 |
| 3 | C1-C2-C4-S5 -111°; C2-C4-S5-S6 67°; C4-S5-S6-C7 -92°; S5-S6-C7-C8 -66°; S6-C7-C8-C9 -71° | 0.67 |
| 4 | C1-C2-C4-S5 110°; C2-C4-S5-S6 -67°; C4-S5-S6-C7 -85°; S5-S6-C7-C8 178°; S6-C7-C8-C9 -68° | 4.73 |
| 5 | C1-C2-C4-S5 -102°; C2-C4-S5-S6 -164°; C4-S5-S6-C7 86°; S5-S6-C7-C8 65°; S6-C7-C8-C9 170° | 5.74 |

**CS(=O)(=O)C[C@@H](CC=O)C1CCC1**

| conformer | shape | ΔE (kJ/mol) |
| --- | --- | --- |
| 1 | C1-S2-C5-C6 172°; S2-C5-C6-C7 60°; C5-C6-C7-C8 54°; C6-C7-C8-O9 6°; C5-C6-C10-C11 66° | 0.00 |
| 2 | C1-S2-C5-C6 -176°; S2-C5-C6-C7 -52°; C5-C6-C7-C8 -57°; C6-C7-C8-O9 -12°; C5-C6-C10-C11 162° | 8.34 |
| 3 | C1-S2-C5-C6 -99°; S2-C5-C6-C7 69°; C5-C6-C7-C8 64°; C6-C7-C8-O9 -87°; C5-C6-C10-C11 173° | 9.89 |
| 4 | C1-S2-C5-C6 -148°; S2-C5-C6-C7 101°; C5-C6-C7-C8 -51°; C6-C7-C8-O9 93°; C5-C6-C10-C11 171° | 10.10 |

**O=C[C@@H](CO)NC(=O)c1ccccc1**

| conformer | shape | ΔE (kJ/mol) |
| --- | --- | --- |
| 1 | O1-C2-C3-C4 -125°; C2-C3-C4-O5 -149°; C3-C4-O5-H19 -49°; C2-C3-N6-C7 172°; C3-N6-C7-O8 5°; hydrogen bond O5-H···O8 1.86 Å | 0.00 |
| 2 | O1-C2-C3-C4 -127°; C2-C3-C4-O5 59°; C3-C4-O5-H19 62°; C2-C3-N6-C7 157°; C3-N6-C7-O8 8° | 4.09 |
| 3 | O1-C2-C3-C4 3°; C2-C3-C4-O5 65°; C3-C4-O5-H19 -73°; C2-C3-N6-C7 92°; C3-N6-C7-O8 -2°; hydrogen bond O5-H···O1 2.30 Å | 6.43 |
| 4 | O1-C2-C3-C4 -125°; C2-C3-C4-O5 -66°; C3-C4-O5-H19 -82°; C2-C3-N6-C7 158°; C3-N6-C7-O8 7° | 8.35 |
| 5 | O1-C2-C3-C4 -124°; C2-C3-C4-O5 -61°; C3-C4-O5-H19 -167°; C2-C3-N6-C7 158°; C3-N6-C7-O8 7° | 10.02 |

**C=CC/C(=C/CF)C1CC1**

| conformer | shape | ΔE (kJ/mol) |
| --- | --- | --- |
| 1 | C1-C2-C3-C4 -114°; C2-C3-C4-C5 -114°; C4-C5-C6-F7 106°; C3-C4-C8-C9 137° | 0.00 |
| 2 | C1-C2-C3-C4 118°; C2-C3-C4-C5 -122°; C4-C5-C6-F7 108°; C3-C4-C8-C9 61° | 2.38 |
| 3 | C1-C2-C3-C4 17°; C2-C3-C4-C5 -107°; C4-C5-C6-F7 107°; C3-C4-C8-C9 136° | 2.72 |
| 4 | C1-C2-C3-C4 122°; C2-C3-C4-C5 98°; C4-C5-C6-F7 100°; C3-C4-C8-C9 70° | 4.80 |
| 5 | C1-C2-C3-C4 116°; C2-C3-C4-C5 -10°; C4-C5-C6-F7 136°; C3-C4-C8-C9 -66° | 5.13 |

**COc1nc([C@@H](Cl)Sc2ccccc2)cnc1NC(=O)CSC**

| conformer | shape | ΔE (kJ/mol) |
| --- | --- | --- |
| 1 | C1-O2-C3-N4 0°; N4-C5-C6-Cl7 155°; C5-C6-S8-C9 -48°; C6-S8-C9-C10 -82°; N16-C17-N18-C19 5° | 0.00 |
| 2 | C1-O2-C3-N4 3°; N4-C5-C6-Cl7 141°; C5-C6-S8-C9 51°; C6-S8-C9-C10 85°; N16-C17-N18-C19 11° | 3.32 |
| 3 | C1-O2-C3-N4 1°; N4-C5-C6-Cl7 136°; C5-C6-S8-C9 168°; C6-S8-C9-C10 95°; N16-C17-N18-C19 6° | 5.90 |
| 4 | C1-O2-C3-N4 -1°; N4-C5-C6-Cl7 152°; C5-C6-S8-C9 -52°; C6-S8-C9-C10 89°; N16-C17-N18-C19 -51° | 8.49 |
| 5 | C1-O2-C3-N4 1°; N4-C5-C6-Cl7 -72°; C5-C6-S8-C9 166°; C6-S8-C9-C10 91°; N16-C17-N18-C19 14° | 14.39 |

**C=CCC(=O)[C@@H]1C[C@@H](F)CC[C@H](Sc2cccc(F)c2)C1**

| conformer | shape | ΔE (kJ/mol) |
| --- | --- | --- |
| 1 | C1-C2-C3-C4 123°; C2-C3-C4-O5 60°; C3-C4-C6-C7 -168°; C11-C12-S13-C14 174°; C12-S13-C14-C15 118° | 0.00 |
| 2 | C1-C2-C3-C4 129°; C2-C3-C4-O5 23°; C3-C4-C6-C7 -156°; C11-C12-S13-C14 62°; C12-S13-C14-C15 68° | 3.16 |
| 3 | C1-C2-C3-C4 112°; C2-C3-C4-O5 93°; C3-C4-C6-C7 -81°; C11-C12-S13-C14 -65°; C12-S13-C14-C15 -91° | 3.37 |
| 4 | C1-C2-C3-C4 -114°; C2-C3-C4-O5 133°; C3-C4-C6-C7 -144°; C11-C12-S13-C14 175°; C12-S13-C14-C15 116° | 3.65 |
| 5 | C1-C2-C3-C4 131°; C2-C3-C4-O5 20°; C3-C4-C6-C7 -155°; C11-C12-S13-C14 65°; C12-S13-C14-C15 21° | 4.08 |